Computed positions (Å), relaxed molecules. Atoms in the order of the SMILES, hydrogens last

atom x y z
C1 0.400 0.213 3.425
C2 0.336 -0.351 2.028
O3 1.252 -1.016 1.564
N4 -0.797 -0.088 1.334
C5 -1.010 -0.579 -0.017
C6 -0.658 0.432 -1.112
Si7 -1.007 -0.329 -2.805
C8 0.803 0.873 -1.047
N9 1.667 -0.254 -1.393
H10 1.300 0.815 3.515
H11 0.482 -0.615 4.125
H12 -0.468 0.817 3.684
H13 -1.494 0.496 1.759
H14 -2.056 -0.880 -0.104
H15 -0.400 -1.474 -0.121
H16 -1.301 1.311 -0.990
H17 -0.696 -1.769 -2.837
H18 -0.257 0.388 -3.853
H19 -2.455 -0.185 -3.090
H20 0.961 1.665 -1.780
H21 1.026 1.298 -0.061
H22 2.589 0.073 -1.649
H23 1.783 -0.842 -0.575

Bonds of each atom but hydrogen, with their lengths:
C1: C2 1.508, H10 1.087, H11 1.087, H12 1.089
C2: C1 1.508, O3 1.223, N4 1.354
O3: C2 1.223
N4: C2 1.354, C5 1.453, H13 1.004
C5: N4 1.453, C6 1.531, H14 1.092, H15 1.088
C6: C5 1.531, Si7 1.889, C8 1.527, H16 1.096
Si7: C6 1.889, H17 1.474, H18 1.475, H19 1.483
C8: C6 1.527, N9 1.462, H20 1.091, H21 1.097
N9: C8 1.462, H22 1.011, H23 1.014

Double bond: C2=O3

SMILES: CC(=O)NC[C@H]([SiH3])CN

atom x y z
C1 0.100 -1.474 -2.280
O2 0.562 -0.528 -1.340
C3 -0.398 -0.258 -0.334
C4 0.251 0.749 0.596
O5 1.429 0.193 1.137
O6 0.505 1.945 -0.086
C7 -0.626 1.107 1.780
O8 -0.870 -0.014 2.601
H9 -0.808 -1.118 -2.774
H10 -0.113 -2.431 -1.796
H11 0.883 -1.608 -3.018
H12 -0.656 -1.167 0.213
H13 -1.302 0.173 -0.774
H14 1.868 -0.293 0.432
H15 0.897 1.714 -0.934
H16 -0.126 1.913 2.322
H17 -1.588 1.469 1.425
H18 -0.008 -0.371 2.829

Bonds of each atom but hydrogen, with their lengths:
C1: O2 1.411, H9 1.093, H10 1.093, H11 1.084
O2: C1 1.411, C3 1.417
C3: O2 1.417, C4 1.517, H12 1.092, H13 1.094
C4: C3 1.517, O5 1.410, O6 1.400, C7 1.516
O5: C4 1.410, H14 0.962
O6: C4 1.400, H15 0.962
C7: C4 1.516, O8 1.411, H16 1.092, H17 1.087
O8: C7 1.411, H18 0.960

SMILES: COCC(O)(O)CO